# Vibrations (calculated, gas phase, harmonic)

## C1CC[C@H]2CSC[C@@H]2CC1, C9H16S

Vibrational wavenumbers, cm⁻¹: 81, 113, 130, 186, 258, 303, 315, 335, 408, 434, 491, 529, 580, 746, 750, 764, 773, 826, 875, 904, 908, 926, 972, 1020, 1033, 1042, 1050, 1087, 1102, 1118, 1137, 1156, 1164, 1224, 1228, 1239, 1258, 1265, 1302, 1311, 1328, 1337, 1349, 1371, 1384, 1393, 1399, 1402, 1410, 1487, 1489, 1492, 1495, 1500, 1506, 1512, 2996, 3009, 3013, 3020, 3024, 3027, 3032, 3047, 3052, 3055, 3060, 3066, 3075, 3081, 3112, 3112
Zero-point energy: 621.9 kJ/mol
Entropy at 298.15 K (vibrations below 60 cm^-1 counted as 60): 400.0 J/(mol K)
Rotational constants (GHz): 2.203, 0.788, 0.622

## CS[C@H](OC#N)[C@@](O)(Nc1ncno1)c1c[nH]cc1C=O, C11H11N5O4S

Vibrational wavenumbers, cm⁻¹: 30, 35, 44, 62, 71, 75, 84, 118, 138, 159, 163, 186, 200, 214, 226, 276, 286, 295, 301, 322, 346, 388, 429, 486, 508, 522, 551, 570, 630, 631, 648, 660, 699, 715, 726, 737, 773, 783, 792, 823, 846, 865, 882, 909, 911, 924, 971, 984, 986, 1014, 1018, 1062, 1097, 1101, 1130, 1142, 1166, 1215, 1229, 1250, 1269, 1299, 1314, 1333, 1359, 1365, 1421, 1434, 1474, 1478, 1491, 1492, 1514, 1568, 1587, 1593, 1651, 1722, 2293, 2984, 3052, 3149, 3155, 3159, 3267, 3269, 3274, 3450, 3581, 3679
Zero-point energy: 604.6 kJ/mol
Entropy at 298.15 K (vibrations below 60 cm^-1 counted as 60): 606.6 J/(mol K)
Rotational constants (GHz): 0.470, 0.234, 0.207

## C=C[C@H]1CO[C@@H](Br)C1, C6H9BrO

Vibrational wavenumbers, cm⁻¹: 40, 94, 152, 250, 315, 327, 333, 412, 556, 679, 682, 790, 828, 931, 941, 967, 994, 997, 1029, 1033, 1084, 1116, 1160, 1230, 1244, 1261, 1291, 1316, 1326, 1331, 1348, 1402, 1467, 1490, 1518, 1695, 3051, 3065, 3079, 3141, 3143, 3144, 3149, 3173, 3238
Zero-point energy: 369.7 kJ/mol
Entropy at 298.15 K (vibrations below 60 cm^-1 counted as 60): 381.1 J/(mol K)
Rotational constants (GHz): 2.371, 0.882, 0.750

## C#C/C(O)=C/C(=O)CCC(=O)O, C8H8O4

Vibrational wavenumbers, cm⁻¹: 19, 43, 65, 109, 117, 134, 206, 255, 316, 321, 343, 425, 490, 521, 552, 588, 630, 658, 662, 675, 700, 702, 796, 832, 877, 914, 934, 977, 1005, 1071, 1143, 1166, 1207, 1224, 1266, 1325, 1385, 1416, 1435, 1452, 1460, 1465, 1644, 1683, 1818, 2178, 3051, 3070, 3101, 3132, 3232, 3249, 3460, 3771
Zero-point energy: 390.4 kJ/mol
Entropy at 298.15 K (vibrations below 60 cm^-1 counted as 60): 456.8 J/(mol K)
Rotational constants (GHz): 2.584, 0.395, 0.383

## O=[N+]([O-])[C@H]1CCC=C[C@@H]1Cl, C6H8ClNO2

Vibrational wavenumbers, cm⁻¹: 47, 80, 148, 157, 258, 274, 326, 368, 421, 504, 538, 660, 709, 723, 779, 808, 888, 905, 956, 988, 1011, 1017, 1064, 1107, 1123, 1191, 1227, 1252, 1273, 1296, 1319, 1374, 1379, 1392, 1410, 1424, 1486, 1504, 1617, 1699, 3031, 3056, 3081, 3103, 3110, 3130, 3174, 3199
Zero-point energy: 368.4 kJ/mol
Entropy at 298.15 K (vibrations below 60 cm^-1 counted as 60): 397.9 J/(mol K)
Rotational constants (GHz): 1.410, 1.111, 0.714